Heats of reaction (calculated, isolated molecules, 298.15 K, ±0.03 eV)

reaction	type	heat of reaction (eV)	ΔG (eV)
O=NC(F)CC1CCC1 + hydrogen ([H][H]) ⇌ CCC(C)CC(F)N=O	opening of the four-membered ring with hydrogen	-1.488	-1.167
O=NC(F)CC1CCC1 + methane (C) ⇌ ethylcyclobutane (CCC1CCC1) + O=NCF	exchange of groups with methane	0.373	0.290
O=CC1CCCC1S + hydrogen cyanide (C#N) ⇌ N#CC(O)C1CCCC1S	addition of hydrogen cyanide to the carbonyl group	-0.647	-0.140
O=CC1CCCC1S + hydrogen ([H][H]) ⇌ OCC1CCCC1S	hydrogenation of the C=O bond	-0.779	-0.396
O=[N+]([O-])N1CCC(Cl)CC1 + chlorine (ClCl) ⇌ O=[N+]([O-])N1CCC(Cl)CC1Cl + hydrogen chloride (Cl)	chlorination of a saturated carbon	-1.180	-1.164
O=[N+]([O-])N1CCC(Cl)CC1 + chlorine (ClCl) ⇌ O=[N+]([O-])N1CCC(Cl)(Cl)CC1 + hydrogen chloride (Cl)	chlorination of a saturated carbon	-1.223	-1.190
CCCC(=O)OCBr + hydrogen chloride (Cl) ⇌ CCCC(=O)OCCl + hydrogen bromide (Br)	exchange of bromine for chlorine	0.063	0.059
CCCC(=O)OCBr + ammonia (N) ⇌ CCCC(=O)OCN + hydrogen bromide (Br)	exchange of bromine for amino	-0.092	-0.074
CCCOC(=O)C[N+](=O)[O-] + chlorine (ClCl) ⇌ O=C(C[N+](=O)[O-])OCCCCl + hydrogen chloride (Cl)	chlorination of a saturated carbon	-1.246	-1.191
CCCOC(=O)C[N+](=O)[O-] + water (O) ⇌ 1-propanol (CCCO) + O=C(O)C[N+](=O)[O-]	hydrolysis of the C(=O)-O bond	0.273	0.203